Bond dissociation enthalpy by substituent, calculated (isolated molecules, 298.15 K, machine-learned potential, ±2 kJ/mol)

substituent: molecule; product; bond dissociation enthalpy (kJ/mol)
phenyl: CC(C)c1cccc2cc(-c3ccccc3)[nH]c12; CC(C)c1[c]ccc2cc(-c3ccccc3)[nH]c12 + [H]; 467.4
methylsulfonyl: CC(C)c1cccc2cc(S(C)(=O)=O)[nH]c12; CC(C)c1[c]ccc2cc(S(C)(=O)=O)[nH]c12 + [H]; 467.9
ethyl: CCc1cc2cccc(C(C)C)c2[nH]1; CCc1cc2cc[c]c(C(C)C)c2[nH]1 + [H]; 469.0
methoxycarbonyl: COC(=O)c1cc2cccc(C(C)C)c2[nH]1; COC(=O)c1cc2cc[c]c(C(C)C)c2[nH]1 + [H]; 469.1
ethynyl: C#Cc1cc2cccc(C(C)C)c2[nH]1; C#Cc1cc2cc[c]c(C(C)C)c2[nH]1 + [H]; 469.2
isopropyl: CC(C)c1cc2cccc(C(C)C)c2[nH]1; CC(C)c1cc2cc[c]c(C(C)C)c2[nH]1 + [H]; 469.4
methyl: Cc1cc2cccc(C(C)C)c2[nH]1; Cc1cc2cc[c]c(C(C)C)c2[nH]1 + [H]; 469.5
cyclopropyl: CC(C)c1cccc2cc(C3CC3)[nH]c12; CC(C)c1[c]ccc2cc(C3CC3)[nH]c12 + [H]; 469.6
vinyl: C=Cc1cc2cccc(C(C)C)c2[nH]1; C=Cc1cc2cc[c]c(C(C)C)c2[nH]1 + [H]; 469.7
dimethylamino: CC(C)c1cccc2cc(N(C)C)[nH]c12; CC(C)c1[c]ccc2cc(N(C)C)[nH]c12 + [H]; 469.8
aminomethyl: CC(C)c1cccc2cc(CN)[nH]c12; CC(C)c1[c]ccc2cc(CN)[nH]c12 + [H]; 469.9
chloro: CC(C)c1cccc2cc(Cl)[nH]c12; CC(C)c1[c]ccc2cc(Cl)[nH]c12 + [H]; 470.0
formyl: CC(C)c1cccc2cc(C=O)[nH]c12; CC(C)c1[c]ccc2cc(C=O)[nH]c12 + [H]; 470.0
bromo: CC(C)c1cccc2cc(Br)[nH]c12; CC(C)c1[c]ccc2cc(Br)[nH]c12 + [H]; 470.1
hydroxy: CC(C)c1cccc2cc(O)[nH]c12; CC(C)c1[c]ccc2cc(O)[nH]c12 + [H]; 470.2
fluoro: CC(C)c1cccc2cc(F)[nH]c12; CC(C)c1[c]ccc2cc(F)[nH]c12 + [H]; 470.2
cyano: CC(C)c1cccc2cc(C#N)[nH]c12; CC(C)c1[c]ccc2cc(C#N)[nH]c12 + [H]; 470.3
trifluoromethyl: CC(C)c1cccc2cc(C(F)(F)F)[nH]c12; CC(C)c1[c]ccc2cc(C(F)(F)F)[nH]c12 + [H]; 470.3
nitro: CC(C)c1cccc2cc([N+](=O)[O-])[nH]c12; CC(C)c1[c]ccc2cc([N+](=O)[O-])[nH]c12 + [H]; 470.6
acetoxy: CC(=O)Oc1cc2cccc(C(C)C)c2[nH]1; CC(=O)Oc1cc2cc[c]c(C(C)C)c2[nH]1 + [H]; 470.8

dimethylamino: C=Cc1ccc(N(C)C)nn1; C=Cc1c[c]c(N(C)C)nn1 + [H]; 455.3
phenyl: C=Cc1ccc(-c2ccccc2)nn1; C=Cc1c[c]c(-c2ccccc2)nn1 + [H]; 459.6
tert-butyl: C=Cc1ccc(C(C)(C)C)nn1; C=Cc1c[c]c(C(C)(C)C)nn1 + [H]; 460.1
vinyl: C=Cc1ccc(C=C)nn1; C=Cc1[c]cc(C=C)nn1 + [H]; 461.3
isopropyl: C=Cc1ccc(C(C)C)nn1; C=Cc1c[c]c(C(C)C)nn1 + [H]; 461.6
amino: C=Cc1ccc(N)nn1; C=Cc1c[c]c(N)nn1 + [H]; 462.8
methyl: C=Cc1ccc(C)nn1; C=Cc1c[c]c(C)nn1 + [H]; 462.9
cyclopropyl: C=Cc1ccc(C2CC2)nn1; C=Cc1c[c]c(C2CC2)nn1 + [H]; 464.5
aminomethyl: C=Cc1ccc(CN)nn1; C=Cc1c[c]c(CN)nn1 + [H]; 464.9
hydroxymethyl: C=Cc1ccc(CO)nn1; C=Cc1c[c]c(CO)nn1 + [H]; 466.4
methylthio: C=Cc1ccc(SC)nn1; C=Cc1c[c]c(SC)nn1 + [H]; 466.6
acetoxy: C=Cc1ccc(OC(C)=O)nn1; C=Cc1c[c]c(OC(C)=O)nn1 + [H]; 470.7
bromo: C=Cc1ccc(Br)nn1; C=Cc1c[c]c(Br)nn1 + [H]; 471.1
cyano: C=Cc1ccc(C#N)nn1; C=Cc1c[c]c(C#N)nn1 + [H]; 471.1
trifluoromethyl: C=Cc1ccc(C(F)(F)F)nn1; C=Cc1c[c]c(C(F)(F)F)nn1 + [H]; 471.4
hydroxy: C=Cc1ccc(O)nn1; C=Cc1c[c]c(O)nn1 + [H]; 472.7
fluoro: C=Cc1ccc(F)nn1; C=Cc1c[c]c(F)nn1 + [H]; 473.4
methoxycarbonyl: C=Cc1ccc(C(=O)OC)nn1; C=Cc1c[c]c(C(=O)OC)nn1 + [H]; 474.1
acetyl: C=Cc1ccc(C(C)=O)nn1; C=Cc1c[c]c(C(C)=O)nn1 + [H]; 475.4
carboxy: C=Cc1ccc(C(=O)O)nn1; C=Cc1c[c]c(C(=O)O)nn1 + [H]; 479.1

vinyl: C=CN1CCN(N)CC1; C=CN1[CH]CN(N)CC1 + [H]; 384.7
aminomethyl: NCN1CCN(N)CC1; NCN1[CH]CN(N)CC1 + [H]; 386.3
tert-butyl: CC(C)(C)N1CCN(N)CC1; CC(C)(C)N1[CH]CN(N)CC1 + [H]; 386.4
methylthio: CSN1CCN(N)CC1; CSN1[CH]CN(N)CC1 + [H]; 386.7
H: NN1CCNCC1; NN1C[CH]NCC1 + [H]; 387.8
hydroxymethyl: NN1CCN(CO)CC1; NN1C[CH]N(CO)CC1 + [H]; 390.2
methyl: CN1CCN(N)CC1; CN1[CH]CN(N)CC1 + [H]; 390.4
cyclopropyl: NN1CCN(C2CC2)CC1; NN1C[CH]N(C2CC2)CC1 + [H]; 390.4
benzyl: NN1CCN(Cc2ccccc2)CC1; NN1C[CH]N(Cc2ccccc2)CC1 + [H]; 391.0
amino: NN1CCN(N)CC1; NN1[CH]CN(N)CC1 + [H]; 393.5
nitro: NN1CCN([N+](=O)[O-])CC1; NN1C[CH]N([N+](=O)[O-])CC1 + [H]; 393.6
carbamoyl: NC(=O)N1CCN(N)CC1; NC(=O)N1[CH]CN(N)CC1 + [H]; 396.1
acetyl: CC(=O)N1CCN(N)CC1; CC(=O)N1[CH]CN(N)CC1 + [H]; 396.6
mercapto: NN1CCN(S)CC1; NN1C[CH]N(S)CC1 + [H]; 397.2
formyl: NN1CCN(C=O)CC1; NN1C[CH]N(C=O)CC1 + [H]; 397.3
methylsulfonyl: CS(=O)(=O)N1CCN(N)CC1; CS(=O)(=O)N1[CH]CN(N)CC1 + [H]; 400.3
hydroxy: NN1CCN(O)CC1; NN1C[CH]N(O)CC1 + [H]; 402.2
methoxy: CON1CCN(N)CC1; CON1[CH]CN(N)CC1 + [H]; 402.4
trifluoromethyl: NN1CCN(C(F)(F)F)CC1; NN1C[CH]N(C(F)(F)F)CC1 + [H]; 403.8
acetoxy: CC(=O)ON1CCN(N)CC1; CC(=O)ON1[CH]CN(N)CC1 + [H]; 406.1